Reaction enthalpies from bond strengths (calculated, gas phase, 298.15 K, bond dissociation enthalpies in kJ/mol, machine-learned potential, ±2 kJ/mol)

OC(O)CC1CC1 + chloromethane (CCl) → methane (C) + OC(O)(Cl)CC1CC1
Broken: H-C in OC(O)CC1CC1 406, C-Cl in chloromethane (CCl) 350
Formed: H-C in methane (C) 438, C-Cl in OC(O)(Cl)CC1CC1 363
ΔH = 756 - 801 = -45 kJ/mol

OC(O)CC1CO1 + hydrogen chloride (Cl) → chloromethyloxirane (ClCC1CO1) + OCO
Broken: C-C in OC(O)CC1CO1 379, Cl-H in hydrogen chloride (Cl) 431
Formed: C-Cl in chloromethyloxirane (ClCC1CO1) 341, C-H in OCO 411
ΔH = 810 - 752 = 58 kJ/mol

OC(O)CS + hydrogen bromide (Br) → OC(O)CBr + hydrogen sulfide (S)
Broken: C-S in OC(O)CS 327, Br-H in hydrogen bromide (Br) 365
Formed: C-Br in OC(O)CBr 300, S-H in hydrogen sulfide (S) 380
ΔH = 692 - 680 = 12 kJ/mol

OC(O)Cc1ccco1 + hydrogen chloride (Cl) → OC(O)Cc1occc1Cl + hydrogen ([H][H])
Broken: C-H in OC(O)Cc1ccco1 503, Cl-H in hydrogen chloride (Cl) 431
Formed: C-Cl in OC(O)Cc1occc1Cl 425, H-H in hydrogen ([H][H]) 435
ΔH = 934 - 860 = 74 kJ/mol

OC(O)Cc1cccs1 + hydrogen chloride (Cl) → OC(Cl)Cc1cccs1 + water (O)
Broken: C-O in OC(O)Cc1cccs1 419, Cl-H in hydrogen chloride (Cl) 431
Formed: C-Cl in OC(Cl)Cc1cccs1 351, O-H in water (O) 496
ΔH = 850 - 847 = 3 kJ/mol

C#CC(O)(CSC)OC + hydrogen fluoride (F) → COC(O)(F)CSC + acetylene (C#C)
Broken: C-C in C#CC(O)(CSC)OC 494, F-H in hydrogen fluoride (F) 570
Formed: C-F in COC(O)(F)CSC 511, C-H in acetylene (C#C) 557
ΔH = 1064 - 1068 = -4 kJ/mol

C#CCCC(O)(S)OC + hydrogen chloride (Cl) → COC(O)(S)CCl + propyne (C#CC)
Broken: C-C in C#CCCC(O)(S)OC 335, Cl-H in hydrogen chloride (Cl) 431
Formed: C-Cl in COC(O)(S)CCl 357, C-H in propyne (C#CC) 383
ΔH = 766 - 740 = 26 kJ/mol